Bonds broken and formed (calculated, isolated molecules, 298.15 K, bond dissociation enthalpies in kcal/mol, ±0.5 kcal/mol)

CCc1ccc(ON=O)o1 + hydrogen fluoride, F -> CCF + 2-nitrosooxyfuran, O=NOc1ccco1
Broken: C-C in CCc1ccc(ON=O)o1 112.0, F-H in hydrogen fluoride, F 136.3
Formed: C-F in CCF 113.1, C-H in 2-nitrosooxyfuran, O=NOc1ccco1 119.9
ΔH = 248.3 - 233.0 = 15.3 kcal/mol

NCCC(=O)OCBr + methane, C -> ethylamine, CCN + CC(=O)OCBr
Broken: C-C in NCCC(=O)OCBr 80.3, C-H in methane, C 104.7
Formed: C-C in ethylamine, CCN 82.5, C-H in CC(=O)OCBr 96.6
ΔH = 185.0 - 179.1 = 5.9 kcal/mol

CC(C)(CN)CF + hydrogen fluoride, F -> NF + CC(C)(C)CF
Broken: N-C in CC(C)(CN)CF 86.7, F-H in hydrogen fluoride, F 136.3
Formed: N-F in NF 69.7, C-H in CC(C)(C)CF 102.6
ΔH = 223.0 - 172.3 = 50.7 kcal/mol

C=CCCC(=O)N=[N+]=[N-] + hydrogen chloride, Cl -> C=CCCCl + [N-]=[N+]=NC=O
Broken: C-C in C=CCCC(=O)N=[N+]=[N-] 90.5, Cl-H in hydrogen chloride, Cl 103.0
Formed: C-Cl in C=CCCCl 84.9, C-H in [N-]=[N+]=NC=O 94.9
ΔH = 193.5 - 179.8 = 13.7 kcal/mol

CCc1cccc2cc(C(=O)OC)[nH]c12 + bromine, BrBr -> hydrogen bromide, Br + COC(=O)c1cc2cccc(CCBr)c2[nH]1
Broken: H-C in CCc1cccc2cc(C(=O)OC)[nH]c12 101.0, Br-Br in bromine, BrBr 46.0
Formed: H-Br in hydrogen bromide, Br 87.2, C-Br in COC(=O)c1cc2cccc(CCBr)c2[nH]1 70.8
ΔH = 147.0 - 158.0 = -11.0 kcal/mol